## Calculated conformers (gas phase, atoms numbered as in the SMILES, hydrogens last, from a machine-learned potential, ±0.1 kcal/mol)

### COc1ccc(C(C)(C)C)[nH]1

conformer	shape	relative energy (kcal/mol)
1	C1-O2-C3-C4 0°; C5-C6-C7-C8 120°	0.00
2	C1-O2-C3-C4 0°; C5-C6-C7-C8 -179°	1.28
3	C1-O2-C3-C4 179°; C5-C6-C7-C8 0°	4.11
4	C1-O2-C3-C4 179°; C5-C6-C7-C8 -179°	5.35

### COc1ccc(C(C)C)[nH]1

conformer	shape	relative energy (kcal/mol)
1	C1-O2-C3-C4 0°; C5-C6-C7-C8 117°	0.00
2	C1-O2-C3-C4 0°; C5-C6-C7-C8 -62°	0.90
3	C1-O2-C3-C4 -179°; C5-C6-C7-C8 118°	4.13
4	C1-O2-C3-C4 -179°; C5-C6-C7-C8 -63°	5.04

### COc1ccc(C(F)F)[nH]1

conformer	shape	relative energy (kcal/mol)
1	C1-O2-C3-C4 -1°; C5-C6-C7-F8 -120°	0.00
2	C1-O2-C3-C4 -176°; C5-C6-C7-F8 123°	3.44

17
COc1ccc(C(F)F)[nH]1 conformer 1, 0.00 kcal/mol
C -0.585 2.870 -0.909
O -0.987 1.519 -1.077
C -0.277 0.650 -0.340
C 0.770 0.795 0.541
C 1.081 -0.518 1.001
C 0.223 -1.392 0.389
C 0.113 -2.852 0.509
F 0.301 -3.470 -0.696
F -1.140 -3.226 0.909
N -0.608 -0.663 -0.435
H -0.709 3.178 0.130
H -1.228 3.461 -1.549
H 0.456 3.000 -1.206
H 1.249 1.714 0.824
H 1.850 -0.786 1.704
H 0.834 -3.255 1.217
H -1.345 -1.026 -1.011

17
COc1ccc(C(F)F)[nH]1 conformer 2, 3.44 kcal/mol
C 1.435 -1.749 1.659
O 0.476 -2.122 0.686
C -0.111 -1.113 0.016
C -1.117 -1.208 -0.915
C -1.390 0.117 -1.346
C -0.552 0.963 -0.669
C -0.409 2.422 -0.741
F -0.595 3.007 0.483
F 0.857 2.785 -1.114
N 0.234 0.198 0.170
H 0.981 -1.133 2.438
H 2.275 -1.219 1.206
H 1.796 -2.673 2.097
H -1.585 -2.120 -1.234
H -2.123 0.419 -2.074
H -1.113 2.862 -1.443
H 0.940 0.564 0.781